Reaction thermochemistry (calculated, gas phase, 298.15 K, machine-learned potential, ±0.7 kcal/mol)

reaction: reaction enthalpy (kcal/mol)
N#CC1CCC(C(F)(F)F)CC1 + chlorine, ClCl = N#CC1CCC(C(F)(F)F)CC1Cl + hydrogen chloride, Cl: -29.5
N#CC1CCC(C(F)(F)F)CC1 + water, O = NC(=O)C1CCC(C(F)(F)F)CC1: -17.3